**Bonds broken and formed (computed, gas phase, 298.15 K, bond dissociation enthalpies in kJ/mol, machine-learned potential, ±1.8 kJ/mol)**

FC(F)CCCl + hydrogen fluoride (F) -> fluoroform (FC(F)F) + chloroethane (CCCl)
Broken: C-C in FC(F)CCCl 397.8, F-H in hydrogen fluoride (F) 570.3
Formed: C-F in fluoroform (FC(F)F) 533.6, C-H in chloroethane (CCCl) 424.7
ΔH = 968.1 - 958.3 = 9.8 kJ/mol

FC(F)CCS + methane (C) -> CCC(F)F + methanethiol (CS)
Broken: C-C in FC(F)CCS 357.9, C-H in methane (C) 438.0
Formed: C-C in CCC(F)F 387.5, C-H in methanethiol (CS) 396.7
ΔH = 795.9 - 784.2 = 11.7 kJ/mol

FCCCC1CC1 + hydrogen fluoride (F) -> FCCCF + cyclopropane (C1CC1)
Broken: C-C in FCCCC1CC1 412.3, F-H in hydrogen fluoride (F) 570.3
Formed: C-F in FCCCF 474.2, C-H in cyclopropane (C1CC1) 454.7
ΔH = 982.6 - 928.9 = 53.7 kJ/mol